Calculated positions (pm) and forces (nN, ±0.014), distorted molecules. Atoms in the order of the SMILES, hydrogens last

**CSC[C@H](CC#N)CC=O**

Energy above the relaxed shape: 1542 zJ

atom	x (pm)	y (pm)	z (pm)	Fx (nN)	Fy (nN)	Fz (nN)
C1	-275.7	-126.9	-201.8	2.669	0.253	8.038
S2	-82.1	-102.6	-217.7	-4.171	3.361	4.821
C3	-76.2	22.6	-52.9	-17.681	-6.186	-1.097
C4	44.8	36.7	-3.7	14.971	-5.040	-13.770
C5	143.2	-71.6	24.7	-7.343	-9.955	-3.497
C6	92.7	-142.0	137.8	-5.548	-8.425	10.641
N7	45.3	-209.5	229.3	4.035	6.111	-7.684
C8	75.5	136.3	73.7	-12.086	9.287	12.584
C9	200.8	174.1	98.6	12.016	13.452	7.569
O10	312.8	174.4	54.1	-1.587	-3.504	-1.967
H11	-295.9	-176.3	-287.4	-1.780	-2.651	-4.024
H12	-330.0	-33.9	-189.6	0.598	0.565	-0.821
H13	-306.3	-186.7	-100.1	1.855	1.639	-4.285
H14	-163.3	-37.9	45.5	4.009	1.273	-3.880
H15	-148.8	113.0	-45.5	2.840	-1.741	-2.150
H16	118.6	63.3	-119.2	-2.933	0.279	3.430
H17	143.0	-161.5	-55.9	-0.767	3.382	1.924
H18	240.4	-75.5	43.8	7.178	3.467	0.417
H19	31.0	100.0	188.7	1.841	1.595	-3.575
H20	-1.9	230.3	63.9	3.657	-2.773	0.240
H21	207.6	281.0	198.5	-1.775	-4.387	-2.912

**C=C[C@H](OC#N)c1ccc(C(F)(F)F)cc1**

Energy above the relaxed shape: 229 zJ

atom	x (pm)	y (pm)	z (pm)	Fx (nN)	Fy (nN)	Fz (nN)
C1	-140.3	-73.7	350.1	0.056	0.002	0.040
C2	-91.8	20.8	270.1	0.001	-0.018	-0.050
C3	-138.6	48.9	131.1	-0.166	0.198	-0.018
O4	-249.7	-43.5	103.2	0.028	0.004	-0.051
C5	-311.0	-17.1	-7.3	0.065	-0.020	0.129
N6	-367.4	6.1	-106.0	-0.051	0.012	-0.090
C7	-31.6	32.4	26.5	-1.192	0.450	0.954
C8	54.7	-77.2	30.6	-6.331	2.790	4.948
C9	136.4	-77.5	-69.0	12.260	-14.915	-0.130
C10	159.2	-1.7	-172.0	-1.271	6.286	-4.695
C11	266.0	-20.1	-275.9	0.329	-0.683	0.322
F12	386.9	12.4	-227.7	-0.168	0.029	-0.013
F13	273.6	-147.3	-316.5	-0.041	0.102	0.000
F14	245.1	55.4	-383.9	-0.124	-0.040	0.259
C15	73.8	107.5	-177.2	-0.170	1.215	-1.016
C16	-22.0	124.0	-77.7	-0.002	0.054	-0.024
H17	-99.7	-87.0	449.3	-0.022	0.002	-0.026
H18	-220.4	-138.8	318.8	-0.029	-0.013	-0.005
H19	-11.2	85.2	302.9	0.020	0.017	0.015
H20	-180.1	149.8	125.0	-0.031	0.017	0.040
H21	46.8	-148.6	111.4	0.456	-0.141	-0.419
H22	216.6	-179.4	-66.0	-3.476	4.478	-0.164
H23	81.1	178.3	-258.3	-0.142	0.177	-0.004
H24	-90.0	207.9	-82.1	0.003	-0.005	0.003

**C=CO[C@H](/C=C\C(C)C)P(C)C**

Energy above the relaxed shape: 232 zJ

atom	x (pm)	y (pm)	z (pm)	Fx (nN)	Fy (nN)	Fz (nN)
C1	-101.4	261.2	154.3	-1.510	0.494	4.674
C2	-34.4	303.0	52.2	2.485	2.712	-7.423
O3	14.5	226.7	-57.5	-0.824	0.892	3.644
C4	-6.8	90.9	-35.3	4.019	-3.745	-3.247
C5	90.2	23.9	59.1	1.936	4.109	0.626
C6	81.9	-87.4	128.5	-3.667	-2.927	0.278
C7	-43.5	-183.3	122.4	4.396	0.276	3.621
C8	-103.4	-206.0	266.4	7.999	-3.478	-3.443
C9	1.4	-309.5	54.0	-2.323	-3.228	0.710
P10	24.1	-3.0	-205.8	-2.048	0.030	2.732
C11	186.7	60.2	-243.4	2.654	4.454	0.741
C12	-84.3	104.6	-304.1	2.672	1.556	-2.797
H13	-134.3	339.9	226.5	0.331	-1.596	-1.133
H14	-110.2	156.9	180.9	-0.288	0.209	0.058
H15	-19.7	408.3	17.3	-0.354	-1.495	1.632
H16	-104.5	68.0	-8.0	-3.142	-0.239	0.516
H17	179.1	86.5	80.4	-0.604	-0.588	-0.741
H18	164.0	-119.0	192.0	-0.100	0.027	-0.008
H19	-117.2	-140.3	66.0	-2.871	2.128	-2.537
H20	-19.5	-252.1	326.0	-1.416	0.256	-0.609
H21	-180.4	-272.9	259.6	-3.421	-2.353	0.176
H22	-122.5	-119.1	312.0	-1.969	5.221	2.481
H23	84.1	-355.6	107.0	0.115	-0.248	0.450
H24	-83.6	-387.8	48.2	2.016	1.858	0.206
H25	36.5	-293.6	-45.8	0.053	0.580	-1.065
H26	192.1	176.5	-238.2	-0.439	-2.898	0.164
H27	268.1	24.6	-174.2	-1.542	0.028	-1.248
H28	211.8	39.9	-346.6	0.286	-0.743	-0.314
H29	-187.3	84.3	-286.9	-1.246	0.246	0.746
H30	-52.8	211.8	-298.8	-1.098	-1.210	0.689
H31	-67.7	81.5	-410.8	-0.101	-0.329	0.422

**C=C[C@H](O)/C=C/C(=O)OC(F)(F)F**

Energy above the relaxed shape: 59 zJ

atom	x (pm)	y (pm)	z (pm)	Fx (nN)	Fy (nN)	Fz (nN)
C1	-136.8	341.1	-143.1	0.527	-3.231	2.457
C2	-93.2	258.9	-45.1	-1.491	-0.184	-2.156
C3	-149.2	119.7	-25.4	2.939	0.267	-2.073
O4	-197.7	102.4	101.7	-0.500	-1.122	1.820
C5	-38.0	15.9	-52.2	-3.471	1.757	2.554
C6	-0.3	-70.7	40.5	1.532	-1.283	0.712
C7	108.1	-168.1	5.8	-1.351	2.526	-0.477
O8	163.9	-176.2	-98.6	0.408	-0.561	-0.679
O9	139.9	-241.4	116.2	-1.632	0.460	1.602
C10	232.7	-334.1	108.7	3.129	-3.508	-2.472
F11	353.8	-283.7	78.1	-1.094	-0.345	0.562
F12	206.0	-429.0	12.4	0.142	1.732	1.884
F13	241.2	-396.8	224.7	-0.161	0.411	-0.277
H14	-213.0	313.5	-211.8	-0.855	-0.420	-0.553
H15	-91.3	432.8	-154.5	1.210	3.054	-0.513
H16	-13.3	286.3	19.9	0.702	0.493	0.691
H17	-222.8	105.6	-103.9	-0.752	-0.349	-0.127
H18	-257.3	173.2	123.4	-0.386	0.518	0.028
H19	-1.3	15.5	-149.6	1.232	-0.230	-2.275
H20	-36.0	-69.6	143.4	-0.132	0.012	-0.709